Distorted molecules, computed positions (Å) and forces (kcal/mol/Å, ±0.2). Atoms in the order of the SMILES, hydrogens last

**C=CCCC(=O)O/N=C/CF**

Energy above the relaxed shape: 29.3 kcal/mol

21
positions, forces
C 0.412 -2.089 3.545 -37.9 -21.6 73.1
C 0.767 -1.282 2.642 69.6 -8.2 -131.9
C 1.410 -1.794 1.286 12.3 5.4 66.2
C 0.533 -1.485 0.177 46.4 43.3 -109.7
C 0.613 0.004 -0.266 -36.0 -12.2 42.5
O 1.268 0.845 0.251 30.5 11.6 3.5
O -0.382 0.285 -1.139 -0.3 -1.0 -20.9
N -0.418 1.677 -1.537 -35.0 -31.7 -30.4
C -1.298 1.745 -2.497 37.7 93.8 47.8
C -1.528 3.235 -2.953 86.1 -36.4 -17.9
F -2.790 3.560 -2.918 -71.2 8.4 -6.0
H 0.439 -3.131 3.475 7.2 -30.5 -3.4
H -0.029 -1.662 4.411 -9.3 -0.8 20.3
H 0.692 -0.259 2.619 -8.2 53.7 14.5
H 1.513 -2.864 1.349 3.1 -11.2 3.9
H 2.423 -1.374 1.133 -14.0 -1.3 3.7
H -0.466 -1.739 0.269 -43.3 -14.2 6.8
H 0.929 -1.932 -0.803 -15.1 -3.1 29.2
H -1.921 1.001 -2.889 -12.6 -30.0 -8.9
H -0.996 3.983 -2.347 6.3 -18.2 1.0
H -1.096 3.286 -3.994 -16.2 4.0 16.4

**COC/C=C/C=C/C=C/c1ccco1**

Energy above the relaxed shape: 12.9 kcal/mol

28
positions, forces
C 4.257 -2.874 1.725 -20.7 -23.2 -28.4
O 4.927 -1.667 1.896 13.9 -24.8 -4.9
C 4.094 -0.655 2.308 -15.9 31.5 12.9
C 3.134 -0.183 1.256 29.8 16.5 -55.9
C 1.792 -0.173 1.318 11.5 -5.5 21.4
C 0.923 0.276 0.261 -20.5 -6.1 17.1
C -0.433 0.249 0.411 9.4 6.7 -14.6
C -1.304 0.699 -0.652 -64.2 -19.1 51.9
C -2.699 0.690 -0.507 89.0 27.0 -83.2
C -3.566 1.122 -1.572 9.0 2.4 20.4
C -4.917 1.230 -1.560 -8.6 -2.7 -10.7
C -5.262 1.737 -2.843 -24.6 2.1 -10.2
C -4.112 1.930 -3.523 13.9 14.8 -33.0
O -3.050 1.580 -2.750 2.0 -6.3 5.2
H 3.482 -2.837 0.917 14.4 4.3 9.1
H 4.971 -3.647 1.454 4.3 3.9 -1.2
H 3.717 -3.245 2.592 1.5 7.8 13.3
H 3.508 -0.931 3.191 1.7 -3.4 4.2
H 4.795 0.136 2.594 -8.8 4.0 -0.3
H 3.659 0.165 0.262 -25.6 -15.2 43.9
H 1.339 -0.514 2.271 1.7 4.5 -16.1
H 1.361 0.640 -0.656 1.5 0.4 -2.4
H -0.879 -0.111 1.341 3.8 2.3 -6.0
H -0.858 1.025 -1.540 10.0 10.7 -28.1
H -3.149 0.379 0.345 -27.9 -21.6 58.2
H -5.592 0.943 -0.772 3.0 0.5 0.3
H -6.262 1.883 -3.235 6.0 2.4 2.4
H -3.859 2.324 -4.547 -9.9 -14.1 34.7